## Computed interaction energies (gas phase, molecules kept rigid in the shapes that they have in contact, zero with the same shapes far apart, from a machine-learned potential, ±0.1 kcal/mol)

### CS/C=C/C=O and O=c1cccc[nH]1, S···N

distance (Å): interaction energy (kcal/mol)
3.13: -5.1
3.33: -8.8
3.53: -9.7
3.73: -9.2
3.93: -8.2
4.23: -6.5
4.53: -5.1
5.03: -3.3
5.53: -2.2
6.53: -1.2
7.53: -0.7
9.53: -0.3

### SCCBr and c1ccoc1, Br···C

3.36: -2.8
3.56: -4.6
3.76: -5.0
3.96: -4.7
4.16: -4.2
4.46: -3.3
4.76: -2.5
5.26: -1.6
5.76: -1.0
6.76: -0.5
7.76: -0.2
9.76: -0.1

### CP(C)CC=S and Br, S···Br

3.25: -2.9
3.45: -5.7
3.65: -6.4
3.85: -6.0
4.05: -5.2
4.35: -4.0
4.65: -2.9
5.15: -1.7
5.65: -1.0
6.65: -0.4
7.65: -0.1
9.65: 0.0

### Oc1cccs1 and Fc1ccccc1, S···C

3.17: -2.3
3.37: -5.0
3.57: -5.6
3.77: -5.3
3.97: -4.6
4.27: -3.5
4.57: -2.6
5.07: -1.5
5.57: -0.9
6.57: -0.3
7.57: -0.2
9.57: 0.0

### C[P@@H]CCO and CO, O···H

1.51: -2.2
1.71: -6.1
1.91: -7.0
2.11: -6.5
2.31: -5.7
2.61: -4.3
2.91: -3.1
3.41: -1.8
3.91: -1.1
4.91: -0.5
5.91: -0.2
7.91: -0.1

### C=CN(C)C and CN(C)C, C···C

3.11: -2.2
3.31: -3.8
3.51: -4.2
3.71: -4.0
3.91: -3.5
4.21: -2.7
4.51: -2.1
5.01: -1.2
5.51: -0.7
6.51: -0.3
7.51: -0.1
9.51: 0.0